**Computed deprotonation enthalpies of CC(C)C(C)OCc1ncc(S(C)(=O)=O)cc1F (isolated molecules, 298.15 K, ±0.7 kcal/mol)**

ion formed	atom	deprotonation enthalpy (kcal/mol)
[CH2-]S(=O)(=O)c1cnc(COC(C)C(C)C)c(F)c1	C	354.1